**Dissociation curves, computed (gas phase, molecules kept rigid in the shapes that they have in contact, zero with the same shapes far apart, ±0.1 kcal/mol)**

thiophene, c1ccsc1 and dimethyl sulfoxide, CS(C)=O, S···S:

distance (Å)	energy (kcal/mol)
3.76	-2.9
3.96	-4.5
4.16	-4.9
4.36	-4.7
4.56	-4.2
4.86	-3.3
5.16	-2.5
5.66	-1.6
6.16	-1.0
7.16	-0.4
8.16	-0.2
10.16	-0.1

[O-][N+]#CS and hydrogen chloride, Cl, O···Cl:

distance (Å)	energy (kcal/mol)
2.78	-1.6
2.98	-4.6
3.18	-5.3
3.38	-4.9
3.58	-4.3
3.88	-3.2
4.18	-2.4
4.68	-1.4
5.18	-0.9
6.18	-0.4
7.18	-0.2
9.18	-0.1

C[C@@H]([SiH3])Cl and acetylene, C#C, Cl···C:

distance (Å)	energy (kcal/mol)
3.19	-1.3
3.39	-2.5
3.59	-2.8
3.79	-2.7
3.99	-2.3
4.29	-1.8
4.59	-1.3
5.09	-0.8
5.59	-0.5
6.59	-0.2
7.59	-0.1
9.59	0.0

Br/C=C/Br and water, O, Br···H:

distance (Å)	energy (kcal/mol)
2.39	-1.9
2.59	-3.4
2.79	-3.8
2.99	-3.5
3.19	-3.1
3.49	-2.4
3.79	-1.7
4.29	-1.0
4.79	-0.6
5.79	-0.2
6.79	-0.1
8.79	0.0

O=C1NC[C@@H]1Cl and fluoromethane, CF, H···F:

distance (Å)	energy (kcal/mol)
1.59	-2.1
1.79	-5.6
1.99	-6.4
2.19	-6.0
2.39	-5.2
2.69	-4.0
2.99	-3.1
3.49	-2.0
3.99	-1.3
4.99	-0.7
5.99	-0.4
7.99	-0.2

ClC[C@@H]1C=CC1 and aniline, Nc1ccccc1, Cl···N:

distance (Å)	energy (kcal/mol)
3.16	-3.1
3.36	-5.2
3.56	-5.7
3.76	-5.4
3.96	-4.8
4.26	-3.7
4.56	-2.8
5.06	-1.8
5.56	-1.1
6.56	-0.5
7.56	-0.3
9.56	-0.1